Computed conformers (isolated molecules, atoms numbered as in the SMILES, hydrogens last, ±0.4 kJ/mol)

**COC(=O)[C@H]1C[C@H](C=O)C[C@H]1F**

conformer: shape, energy above the lowest (kJ/mol)
1: C1-O2-C3-O4 -1°; O2-C3-C5-C6 -177°; C6-C7-C8-O9 -110°, 0.0
2: C1-O2-C3-O4 -2°; O2-C3-C5-C6 -178°; C6-C7-C8-O9 -3°, 3.5
3: C1-O2-C3-O4 1°; O2-C3-C5-C6 3°; C6-C7-C8-O9 -109°, 3.9
4: C1-O2-C3-O4 -2°; O2-C3-C5-C6 -180°; C6-C7-C8-O9 128°, 5.6
5: C1-O2-C3-O4 1°; O2-C3-C5-C6 1°; C6-C7-C8-O9 0°, 6.4

**COC(=O)[C@H]1C[C@H](C=O)C[C@@H]1F**

1: C1-O2-C3-O4 1°; O2-C3-C5-C6 80°; C6-C7-C8-O9 20°, 0.0
2: C1-O2-C3-O4 1°; O2-C3-C5-C6 83°; C6-C7-C8-O9 20°, 0.0
3: C1-O2-C3-O4 0°; O2-C3-C5-C6 172°; C6-C7-C8-O9 -136°, 0.6
4: C1-O2-C3-O4 0°; O2-C3-C5-C6 166°; C6-C7-C8-O9 120°, 1.5
5: C1-O2-C3-O4 0°; O2-C3-C5-C6 -70°; C6-C7-C8-O9 19°, 5.3

**COC(=O)[C@H]1C[C@@H](C=O)C[C@H]1F**

1: C1-O2-C3-O4 -2°; O2-C3-C5-C6 -178°; C6-C7-C8-O9 -120°, 0.0
2: C1-O2-C3-O4 -2°; O2-C3-C5-C6 -177°; C6-C7-C8-O9 143°, 0.4
3: C1-O2-C3-O4 -3°; O2-C3-C5-C6 148°; C6-C7-C8-O9 -124°, 3.7
4: C1-O2-C3-O4 -2°; O2-C3-C5-C6 137°; C6-C7-C8-O9 -44°, 3.7
5: C1-O2-C3-O4 1°; O2-C3-C5-C6 -2°; C6-C7-C8-O9 132°, 4.1

**CCC(=N)CBr**

1: C1-C2-C3-N4 -128°; C2-C3-C5-Br6 57°, 0.0
2: C1-C2-C3-N4 -6°; C2-C3-C5-Br6 -72°, 1.5
3: C1-C2-C3-N4 -65°; C2-C3-C5-Br6 -61°, 2.8
4: C1-C2-C3-N4 126°; C2-C3-C5-Br6 -58°, 3.3
5: C1-C2-C3-N4 120°; C2-C3-C5-Br6 99°, 8.5

**C1CC[C@H]2[C@H](C1)C[C@H]1CCC[C@@H]12**

1: C12 on C4 equatorial; C7 on C5 equatorial, 0.0
2: differs in other angles, 20.7

**C1CC[C@H]2[C@@H](C1)C[C@H]1CCC[C@H]12**

1: C12 on C4 equatorial; C7 on C5 axial, 0.0
2: C12 on C4 equatorial; C7 on C5 axial, 0.1
3: differs in other angles, 17.3